Computed conformers of CS(=O)(=O)[C@H]1CCC[C@@H]2CCCC[C@H]2C1 (isolated molecules, atoms numbered as in the SMILES, hydrogens last, from a machine-learned potential, ±0.1 kcal/mol)

conformer: shape, energy above the lowest (kcal/mol)
- 1: C1-S2-C5-C6 55°; C8 on C9 equatorial; C15 on C14 equatorial, 0.00
- 2: C1-S2-C5-C6 166°; C8 on C9 equatorial; C15 on C14 equatorial, 0.45
- 3: C1-S2-C5-C6 -62°; C8 on C9 equatorial; C15 on C14 equatorial, 0.56
- 4: C1-S2-C5-C6 67°; C8 on C9 equatorial; C15 on C14 equatorial, 1.16
- 5: C1-S2-C5-C6 168°; C8 on C9 equatorial; C15 on C14 equatorial, 1.34